Calculated effects of one substituent (isolated molecules, 298.15 K, from a machine-learned potential, ±0.6 kcal/mol)

**Addition of hydrogen cyanide to the carbonyl group with C#N**

substituent,molecule,product,reaction enthalpy (kcal/mol)
4-aminophenyl,NC(=O)CC(=O)Cc1ccc(N)cc1,N#CC(O)(CC(N)=O)Cc1ccc(N)cc1,-13.6
methylsulfonyl,CS(=O)(=O)CC(=O)CC(N)=O,CS(=O)(=O)CC(O)(C#N)CC(N)=O,-13.2
4-methylphenyl,Cc1ccc(CC(=O)CC(N)=O)cc1,Cc1ccc(CC(O)(C#N)CC(N)=O)cc1,-13.6
isopropyl,CC(C)CC(=O)CC(N)=O,CC(C)CC(O)(C#N)CC(N)=O,-11.4
carboxy,NC(=O)CC(=O)CC(=O)O,N#CC(O)(CC(N)=O)CC(=O)O,-13.6
aminomethyl,NCCC(=O)CC(N)=O,N#CC(O)(CCN)CC(N)=O,-14.3
nitro,NC(=O)CC(=O)C[N+](=O)[O-],N#CC(O)(CC(N)=O)C[N+](=O)[O-],-13.7
methoxycarbonyl,COC(=O)CC(=O)CC(N)=O,COC(=O)CC(O)(C#N)CC(N)=O,-13.9
methyl,CCC(=O)CC(N)=O,CCC(O)(C#N)CC(N)=O,-12.6
bromo,NC(=O)CC(=O)CBr,N#CC(O)(CBr)CC(N)=O,-13.7
dimethylamino,CN(C)CC(=O)CC(N)=O,CN(C)CC(O)(C#N)CC(N)=O,-13.3
carbamoyl,NC(=O)CC(=O)CC(N)=O,N#CC(O)(CC(N)=O)CC(N)=O,-14.7

**Proton affinity**

substituent,molecule,product,proton affinity (kcal/mol)
chloro,Clc1nccc(-c2ccccc2)n1,Clc1nc(-c2ccccc2)cc[nH+]1,217.6
dimethylamino,CN(C)c1nccc(-c2ccccc2)n1,CN(C)c1nc(-c2ccccc2)cc[nH+]1,231.8
tert-butyl,CC(C)(C)c1nccc(-c2ccccc2)n1,CC(C)(C)c1nc(-c2ccccc2)cc[nH+]1,229.0
isopropyl,CC(C)c1nccc(-c2ccccc2)n1,CC(C)c1nc(-c2ccccc2)cc[nH+]1,227.8
cyclopropyl,c1ccc(-c2ccnc(C3CC3)n2)cc1,c1ccc(-c2cc[nH+]c(C3CC3)n2)cc1,228.5
nitro,O=[N+]([O-])c1nccc(-c2ccccc2)n1,O=[N+]([O-])c1nc(-c2ccccc2)cc[nH+]1,212.0
methylthio,CSc1nccc(-c2ccccc2)n1,CSc1nc(-c2ccccc2)cc[nH+]1,225.6
formyl,O=Cc1nccc(-c2ccccc2)n1,O=Cc1nc(-c2ccccc2)cc[nH+]1,221.7
trifluoromethyl,FC(F)(F)c1nccc(-c2ccccc2)n1,FC(F)(F)c1nc(-c2ccccc2)cc[nH+]1,214.0
acetamido,CC(=O)Nc1nccc(-c2ccccc2)n1,CC(=O)Nc1nc(-c2ccccc2)cc[nH+]1,232.9
methoxy,COc1nccc(-c2ccccc2)n1,COc1nc(-c2ccccc2)cc[nH+]1,227.3
ethyl,CCc1nccc(-c2ccccc2)n1,CCc1nc(-c2ccccc2)cc[nH+]1,226.8

substituent,molecule,product,proton affinity (kcal/mol)
trimethylsilyl,CC(=O)COC(=O)OC[Si](C)(C)C,CC(=O)COC(=[OH+])OC[Si](C)(C)C,207.9
2-thienyl,CC(=O)COC(=O)OCc1cccs1,CC(=O)COC(=[OH+])OCc1cccs1,206.6
H,COC(=O)OCC(C)=O,COC(=[OH+])OCC(C)=O,203.7
ethyl,CCCOC(=O)OCC(C)=O,CCCOC(=[OH+])OCC(C)=O,206.0
methyl,CCOC(=O)OCC(C)=O,CCOC(=[OH+])OCC(C)=O,205.7
bromo,CC(=O)COC(=O)OCBr,CC(=O)COC(=[OH+])OCBr,199.1
phenyl,CC(=O)COC(=O)OCc1ccccc1,CC(=O)COC(=[OH+])OCc1ccccc1,206.8